Electron affinities of radicals, computed (gas phase, 298.15 K, machine-learned potential, ±2 kJ/mol)

| radical | anion | electron affinity (kJ/mol) |
| --- | --- | --- |
| CC(C)(C)[CH]C(=O)Nc1cccc(Br)c1 | CC(C)(C)[CH-]C(=O)Nc1cccc(Br)c1 | 203 |
| [CH2]C(=O)OCC(O)C(O)C(=C)C | C=C(C)C(O)C(O)COC([CH2-])=O | 241 |
| C=C(C)C([O])C(O)COC(C)=O | C=C(C)C([O-])C(O)COC(C)=O | 280 |
| C=C(C)C(O)C([O])COC(C)=O | C=C(C)C(O)C([O-])COC(C)=O | 283 |
| CC(C)(C)CC(=O)[N]c1cccc(Br)c1 | CC(C)(C)CC(=O)[N-]c1cccc(Br)c1 | 293 |